Conformers, computed (isolated molecules, atoms numbered as in the SMILES, hydrogens last, from a machine-learned potential, ±0.1 kcal/mol)

**O=S(=O)(CCO[C@H]1CCN[C@H](CCO)C1)[C@@H]1C[C@H]2CC[C@H]2CCS1**

| conformer | shape | relative energy (kcal/mol) |
| --- | --- | --- |
| 1 | O1-S2-C4-C5 -166°; S2-C4-C5-O6 -68°; C4-C5-O6-C7 -177°; C5-O6-C7-C8 86°; N10-C11-C12-C13 -47°; hydrogen bond O14-H···N10 1.97 Å | 0.00 |
| 2 | O1-S2-C4-C5 91°; S2-C4-C5-O6 -66°; C4-C5-O6-C7 162°; C5-O6-C7-C8 159°; N10-C11-C12-C13 -63°; O6 on C7 axial; C12 on C11 equatorial | 2.32 |
| 3 | O1-S2-C4-C5 -180°; S2-C4-C5-O6 67°; C4-C5-O6-C7 -178°; C5-O6-C7-C8 71°; N10-C11-C12-C13 57°; hydrogen bond N10-H···O3 2.25 Å; hydrogen bond O14-H···N10 1.94 Å | 2.43 |
| 4 | O1-S2-C4-C5 83°; S2-C4-C5-O6 90°; C4-C5-O6-C7 -160°; C5-O6-C7-C8 80°; N10-C11-C12-C13 63°; hydrogen bond O14-H···N10 1.97 Å | 4.68 |
| 5 | O1-S2-C4-C5 39°; S2-C4-C5-O6 80°; C4-C5-O6-C7 -87°; C5-O6-C7-C8 165°; N10-C11-C12-C13 -47°; O6 on C7 equatorial; C12 on C11 axial | 6.07 |

**O=S(=O)(CCO[C@H]1CCN[C@H](CCO)C1)[C@@H]1C[C@H]2CC[C@@H]2CCS1**

| conformer | shape | relative energy (kcal/mol) |
| --- | --- | --- |
| 1 | O1-S2-C4-C5 -56°; S2-C4-C5-O6 -176°; C4-C5-O6-C7 -168°; C5-O6-C7-C8 171°; N10-C11-C12-C13 41°; O6 on C7 axial; C12 on C11 equatorial; hydrogen bond O14-H···N10 2.26 Å | 0.00 |
| 2 | O1-S2-C4-C5 -74°; S2-C4-C5-O6 40°; C4-C5-O6-C7 73°; C5-O6-C7-C8 80°; N10-C11-C12-C13 -64°; O6 on C7 axial; C12 on C11 equatorial; hydrogen bond O14-H···N10 1.99 Å | 0.57 |
| 3 | O1-S2-C4-C5 -77°; S2-C4-C5-O6 72°; C4-C5-O6-C7 -107°; C5-O6-C7-C8 155°; N10-C11-C12-C13 59°; hydrogen bond O14-H···N10 1.94 Å | 1.27 |
| 4 | O1-S2-C4-C5 -162°; S2-C4-C5-O6 -66°; C4-C5-O6-C7 168°; C5-O6-C7-C8 72°; N10-C11-C12-C13 -72°; hydrogen bond N10-H···O14 2.16 Å | 1.47 |
| 5 | O1-S2-C4-C5 -47°; S2-C4-C5-O6 -73°; C4-C5-O6-C7 -96°; C5-O6-C7-C8 -60°; N10-C11-C12-C13 176° | 3.47 |

**O=S(=O)(CCl)[C@H]1NCN[C@H]1CCO**

| conformer | shape | relative energy (kcal/mol) |
| --- | --- | --- |
| 1 | O1-S2-C4-Cl5 -180°; O1-S2-C6-N7 -47°; N9-C10-C11-C12 41°; C10-C11-C12-O13 67°; C11-C12-O13-H26 46°; hydrogen bond N7-H···O13 2.00 Å; hydrogen bond O13-H···O1 2.03 Å | 0.00 |
| 2 | O1-S2-C4-Cl5 62°; O1-S2-C6-N7 163°; N9-C10-C11-C12 -175°; C10-C11-C12-O13 54°; C11-C12-O13-H26 177° | 0.56 |
| 3 | O1-S2-C4-Cl5 -173°; O1-S2-C6-N7 -81°; N9-C10-C11-C12 -66°; C10-C11-C12-O13 -177°; C11-C12-O13-H26 -174°; hydrogen bond N9-H···O1 2.29 Å | 1.64 |
| 4 | O1-S2-C4-Cl5 -180°; O1-S2-C6-N7 -169°; N9-C10-C11-C12 -58°; C10-C11-C12-O13 73°; C11-C12-O13-H26 -53°; hydrogen bond O13-H···N9 2.02 Å | 1.90 |
| 5 | O1-S2-C4-Cl5 71°; O1-S2-C6-N7 -173°; N9-C10-C11-C12 -58°; C10-C11-C12-O13 72°; C11-C12-O13-H26 -52°; hydrogen bond O13-H···N9 2.01 Å | 2.09 |

**O=S(=O)(CCl)[C@H]1NCN[C@@H]1CCO**

| conformer | shape | relative energy (kcal/mol) |
| --- | --- | --- |
| 1 | O1-S2-C4-Cl5 178°; O1-S2-C6-N7 -44°; N9-C10-C11-C12 60°; C10-C11-C12-O13 -71°; C11-C12-O13-H26 44°; hydrogen bond O13-H···N9 2.01 Å | 0.00 |
| 2 | O1-S2-C4-Cl5 178°; O1-S2-C6-N7 -45°; N9-C10-C11-C12 179°; C10-C11-C12-O13 -60°; C11-C12-O13-H26 91°; hydrogen bond O13-H···O3 2.03 Å | 0.19 |
| 3 | O1-S2-C4-Cl5 -56°; O1-S2-C6-N7 171°; N9-C10-C11-C12 63°; C10-C11-C12-O13 180°; C11-C12-O13-H26 -180° | 1.79 |
| 4 | O1-S2-C4-Cl5 -180°; O1-S2-C6-N7 -46°; N9-C10-C11-C12 176°; C10-C11-C12-O13 74°; C11-C12-O13-H26 -98°; hydrogen bond O13-H···O3 1.97 Å | 2.63 |
| 5 | O1-S2-C4-Cl5 73°; O1-S2-C6-N7 72°; N9-C10-C11-C12 64°; C10-C11-C12-O13 -66°; C11-C12-O13-H26 58°; hydrogen bond O13-H···N9 2.12 Å | 3.52 |

**O=S(=O)(CCl)c1cccc(C#Cn2cncn2)c1**

| conformer | shape | relative energy (kcal/mol) |
| --- | --- | --- |
| 1 | O1-S2-C4-Cl5 175°; O1-S2-C6-C7 -25° | 0.00 |
| 2 | O1-S2-C4-Cl5 -175°; O1-S2-C6-C7 -155° | 0.36 |
| 3 | O1-S2-C4-Cl5 175°; O1-S2-C6-C7 -24° | 0.51 |
| 4 | O1-S2-C4-Cl5 -67°; O1-S2-C6-C7 160° | 2.04 |
| 5 | O1-S2-C4-Cl5 -66°; O1-S2-C6-C7 -21° | 2.34 |

**O=S(=O)(CF)[C@H]1C[C@H]1SC/N=N/c1cccc(/C=N\O)c1**

| conformer | shape | relative energy (kcal/mol) |
| --- | --- | --- |
| 1 | O1-S2-C4-F5 -177°; O1-S2-C6-C7 -29°; C7-C8-S9-C10 -170°; C8-S9-C10-N11 -69°; S9-C10-N11-N12 108° | 0.00 |
| 2 | O1-S2-C4-F5 -172°; O1-S2-C6-C7 -22°; C7-C8-S9-C10 -80°; C8-S9-C10-N11 73°; S9-C10-N11-N12 -112° | 0.94 |
| 3 | O1-S2-C4-F5 65°; O1-S2-C6-C7 -26°; C7-C8-S9-C10 -170°; C8-S9-C10-N11 -70°; S9-C10-N11-N12 98° | 1.02 |
| 4 | O1-S2-C4-F5 62°; O1-S2-C6-C7 112°; C7-C8-S9-C10 173°; C8-S9-C10-N11 73°; S9-C10-N11-N12 -107° | 1.60 |